Relaxed molecules, computed positions (nm). Atoms in the order of the SMILES, hydrogens last

## COC(=O)/C=C/C(=O)COc1ccccc1

Double bonds: C3=O4, C5=C6, C7=O8
Aromatic bonds: C11:C12, C11:C16, C12:C13, C13:C14, C14:C15, C15:C16

atom x y z
C1 0.1695 0.3959 -0.2749
O2 0.0532 0.3172 -0.2467
C3 0.0511 0.2640 -0.1238
O4 0.1382 0.2795 -0.0420
C5 -0.0724 0.1845 -0.1035
C6 -0.0930 0.1195 0.0114
C7 -0.2172 0.0402 0.0311
O8 -0.3077 0.0388 -0.0495
C9 -0.2306 -0.0378 0.1612
O10 -0.1075 -0.0709 0.2212
C11 -0.0305 -0.1638 0.1565
C12 0.0931 -0.1902 0.2153
C13 0.1787 -0.2824 0.1574
C14 0.1420 -0.3491 0.0406
C15 0.0190 -0.3221 -0.0173
C16 -0.0684 -0.2294 0.0397
H17 0.1562 0.4324 -0.3761
H18 0.2590 0.3346 -0.2674
H19 0.1769 0.4784 -0.2047
H20 -0.1446 0.1802 -0.1838
H21 -0.0194 0.1233 0.0906
H22 -0.2930 -0.1254 0.1430
H23 -0.2819 0.0265 0.2329
H24 0.1199 -0.1373 0.3057
H25 0.2745 -0.3020 0.2032
H26 0.2089 -0.4209 -0.0046
H27 -0.0106 -0.3728 -0.1081
H28 -0.1634 -0.2104 -0.0078

## C[S@](=O)[C@@H]1CC[C@@H](Oc2ccccc2)C1=O

Double bonds: S2=O3, C15=O16
Aromatic bonds: C9:C10, C9:C14, C10:C11, C11:C12, C12:C13, C13:C14

atom x y z
C1 0.0881 0.0479 -0.3704
S2 0.2035 -0.0346 -0.2610
O3 0.1320 -0.1510 -0.2024
C4 0.2081 0.0913 -0.1291
C5 0.3072 0.0473 -0.0195
C6 0.2285 0.0551 0.1123
C7 0.0874 0.0170 0.0702
O8 -0.0070 0.0495 0.1680
C9 -0.1298 -0.0112 0.1607
C10 -0.1714 -0.0924 0.0558
C11 -0.2983 -0.1499 0.0610
C12 -0.3830 -0.1267 0.1684
C13 -0.3401 -0.0445 0.2724
C14 -0.2141 0.0131 0.2690
C15 0.0724 0.0946 -0.0597
O16 -0.0253 0.1534 -0.0980
H17 -0.0040 0.0701 -0.3171
H18 0.0700 -0.0216 -0.4521
H19 0.1342 0.1390 -0.4084
H20 0.2307 0.1873 -0.1753
H21 0.3965 0.1093 -0.0187
H22 0.3382 -0.0558 -0.0371
H23 0.2270 0.1571 0.1513
H24 0.2680 -0.0107 0.1891
H25 0.0852 -0.0895 0.0441
H26 -0.1084 -0.1107 -0.0301
H27 -0.3304 -0.2129 -0.0207
H28 -0.4811 -0.1716 0.1713
H29 -0.4050 -0.0253 0.3567
H30 -0.1790 0.0767 0.3488